Calculated torsional energies (gas phase, the rest relaxed at each angle, atoms numbered as in the SMILES, hydrogens last, ±0.4 kJ/mol)

**CC(C)[C@@H](C)N=O**

C1-C2-C4-C5 angle (degrees): energy (kJ/mol)
0: 16.6
60: 0.0
120: 17.6
180: 3.1
240: 27.6
300: 4.3

**C#C[C@@H]1N[C@@H]1C(=C)C**

N4-C5-C6-C7 angle (degrees): energy (kJ/mol)
0: 1.0
60: 13.4
120: 9.2
180: 2.7
240: 7.8
300: 18.1

**C/C(=C/Br)c1ccc(C(F)(F)F)cc1**

C7-C8-C9-F10 angle (degrees): energy (kJ/mol)
0: 0.1
60: 0.1
120: 0.1
180: 0.1
240: 0.1
300: 0.1

**CC#C[C@@H]1C=C(S)C1**

C5-C6-S7-H14 angle (degrees): energy (kJ/mol)
0: 0.0
60: 8.6
120: 5.1
180: 0.4
240: 4.1
300: 9.0

**CSCCC#N**

C1-S2-C3-C4 angle (degrees): energy (kJ/mol)
0: 19.9
60: 1.1
120: 7.1
180: 1.8
240: 7.1
300: 1.1